# Enthalpies of homolysis (calculated, gas phase, 298.15 K, ±2 kJ/mol)

## CCC1COC(OC)C1

bond: radicals formed | enthalpy of homolysis (kJ/mol)
- C-O: CCC1COC([O])C1 + methyl radical, [CH3] | 352.0
- C-C: ethyl radical, [CH2]C + COC1C[CH]CO1 | 364.3
- C-C: methyl radical, [CH3] + [CH2]C1COC(OC)C1 | 373.7
- C-O: CCC1C[CH]OC1 + methoxy radical, C[O] | 375.5
- C-H: CCC1[CH]OC(OC)C1 + hydrogen atom, [H] | 396.1
- C-H: CCC1CO[C](OC)C1 + hydrogen atom, [H] | 403.8
- C-H: CC[C]1COC(OC)C1 + hydrogen atom, [H] | 405.1
- C-H: [CH2]OC1CC(CC)CO1 + hydrogen atom, [H] | 405.3
- C-H: C[CH]C1COC(OC)C1 + hydrogen atom, [H] | 412.9
- C-H: CCC1[CH]C(OC)OC1 + hydrogen atom, [H] | 418.2
- C-H: [CH2]CC1COC(OC)C1 + hydrogen atom, [H] | 424.3

## CN(C)C1CC(F)CO1

- C-N: C[N]C + FC1C[CH]OC1 | 334.9
- C-N: methyl radical, [CH3] + C[N]C1CC(F)CO1 | 335.6
- C-H: CN(C)C1CC(F)[CH]O1 + hydrogen atom, [H] | 385.4
- C-H: CN(C)[C]1CC(F)CO1 + hydrogen atom, [H] | 389.0
- C-H: [CH2]N(C)C1CC(F)CO1 + hydrogen atom, [H] | 394.6
- C-H: CN(C)C1[CH]C(F)CO1 + hydrogen atom, [H] | 415.3
- C-H: CN(C)C1C[C](F)CO1 + hydrogen atom, [H] | 422.0
- C-F: CN(C)C1C[CH]CO1 + fluorine atom, [F] | 471.4

## CN(C)C1CC(N)CO1

- C-N: C[N]C + NC1C[CH]OC1 | 331.2
- C-N: methyl radical, [CH3] + C[N]C1CC(N)CO1 | 332.9
- C-N: CN(C)C1C[CH]CO1 + amino radical, [NH2] | 354.9
- C-H: CN(C)[C]1CC(N)CO1 + hydrogen atom, [H] | 384.2
- C-H: CN(C)C1C[C](N)CO1 + hydrogen atom, [H] | 386.3
- C-H: [CH2]N(C)C1CC(N)CO1 + hydrogen atom, [H] | 393.2
- C-H: CN(C)C1CC(N)[CH]O1 + hydrogen atom, [H] | 393.4
- C-H: CN(C)C1[CH]C(N)CO1 + hydrogen atom, [H] | 416.2
- N-H: CN(C)C1CC([NH])CO1 + hydrogen atom, [H] | 419.9

## CN(C)C1CC(O)CO1

- C-N: methyl radical, [CH3] + C[N]C1CC(O)CO1 | 338.3
- C-N: C[N]C + OC1C[CH]OC1 | 340.7
- C-H: CN(C)[C]1CC(O)CO1 + hydrogen atom, [H] | 393.0
- C-H: [CH2]N(C)C1CC(O)CO1 + hydrogen atom, [H] | 394.9
- C-H: CN(C)C1CC(O)[CH]O1 + hydrogen atom, [H] | 397.2
- C-O: CN(C)C1C[CH]CO1 + hydroxyl radical, [OH] | 403.9
- C-H: CN(C)C1C[C](O)CO1 + hydrogen atom, [H] | 412.1
- C-H: CN(C)C1[CH]C(O)CO1 + hydrogen atom, [H] | 422.8
- O-H: CN(C)C1CC([O])CO1 + hydrogen atom, [H] | 451.1

## CN(C)C1CCOC1

- C-N: C[N]C + [CH]1CCOC1 | 324.0
- C-N: methyl radical, [CH3] + C[N]C1CCOC1 | 325.7
- C-H: CN(C)[C]1CCOC1 + hydrogen atom, [H] | 381.6
- C-H: [CH2]N(C)C1CCOC1 + hydrogen atom, [H] | 385.4
- C-H: CN(C)C1C[CH]OC1 + hydrogen atom, [H] | 390.0
- C-H: CN(C)C1[CH]OCC1 + hydrogen atom, [H] | 390.9
- C-H: CN(C)C1[CH]COC1 + hydrogen atom, [H] | 411.7

## CN(C)C1COC(F)C1

- C-N: C[N]C + FC1C[CH]CO1 | 326.6
- C-N: methyl radical, [CH3] + C[N]C1COC(F)C1 | 329.1
- C-H: CN(C)[C]1COC(F)C1 + hydrogen atom, [H] | 384.8
- C-H: [CH2]N(C)C1COC(F)C1 + hydrogen atom, [H] | 393.2
- C-H: CN(C)C1[CH]OC(F)C1 + hydrogen atom, [H] | 404.8
- C-H: CN(C)C1CO[C](F)C1 + hydrogen atom, [H] | 419.6
- C-H: CN(C)C1[CH]C(F)OC1 + hydrogen atom, [H] | 422.9
- C-F: CN(C)C1C[CH]OC1 + fluorine atom, [F] | 491.9

## CN(C)C1COC(N)C1

- C-N: methyl radical, [CH3] + C[N]C1COC(N)C1 | 323.3
- C-N: C[N]C + NC1C[CH]CO1 | 325.1
- C-N: CN(C)C1C[CH]OC1 + amino radical, [NH2] | 366.8
- C-H: CN(C)[C]1COC(N)C1 + hydrogen atom, [H] | 381.8
- C-H: [CH2]N(C)C1COC(N)C1 + hydrogen atom, [H] | 387.2
- C-H: CN(C)C1CO[C](N)C1 + hydrogen atom, [H] | 392.7
- C-H: CN(C)C1[CH]OC(N)C1 + hydrogen atom, [H] | 392.8
- C-H: CN(C)C1[CH]C(N)OC1 + hydrogen atom, [H] | 416.2
- N-H: CN(C)C1COC([NH])C1 + hydrogen atom, [H] | 427.9

## COC(=O)C1CCOC1

- C-O: methyl radical, [CH3] + [O]C(=O)C1CCOC1 | 368.3
- C-H: COC(=O)[C]1CCOC1 + hydrogen atom, [H] | 379.7
- C-C: CO[C]=O + [CH]1CCOC1 | 382.3
- C-H: COC(=O)C1[CH]OCC1 + hydrogen atom, [H] | 389.6
- C-H: COC(=O)C1C[CH]OC1 + hydrogen atom, [H] | 394.8
- C-H: COC(=O)C1[CH]COC1 + hydrogen atom, [H] | 415.7
- C-H: [CH2]OC(=O)C1CCOC1 + hydrogen atom, [H] | 416.4
- C-O: methoxy radical, C[O] + O=[C]C1CCOC1 | 421.3